## Conformers (calculated, gas phase, atoms numbered as in the SMILES, hydrogens last, machine-learned potential, ±0.4 kJ/mol)

### CC(=O)ON1CC[C@H](C(=O)O)C1

{"conformer": "1", "shape": "C1-C2-O4-N5 -178°; C2-O4-N5-C6 -171°; C7-C8-C9-O10 -118°; C8-C9-O11-H21 -180°", "energy_above_the_lowest_kj_per_mol": 0.0}
{"conformer": "2", "shape": "C1-C2-O4-N5 175°; C2-O4-N5-C6 -168°; C7-C8-C9-O10 4°; C8-C9-O11-H21 -179°", "energy_above_the_lowest_kj_per_mol": 1.0}
{"conformer": "3", "shape": "C1-C2-O4-N5 176°; C2-O4-N5-C6 86°; C7-C8-C9-O10 -17°; C8-C9-O11-H21 177°", "energy_above_the_lowest_kj_per_mol": 1.8}
{"conformer": "4", "shape": "C1-C2-O4-N5 177°; C2-O4-N5-C6 -166°; C7-C8-C9-O10 -7°; C8-C9-O11-H21 178°", "energy_above_the_lowest_kj_per_mol": 3.1}
{"conformer": "5", "shape": "C1-C2-O4-N5 0°; C2-O4-N5-C6 125°; C7-C8-C9-O10 -83°; C8-C9-O11-H21 -177°", "energy_above_the_lowest_kj_per_mol": 6.1}

### C[Si](C)(C)C1([Si](C)(C)C)C[C@H](C(F)(F)F)[C@H]1NO

{"conformer": "1", "shape": "C1-Si2-C5-Si6 -165°; Si2-C5-Si6-C7 72°; C10-C11-C12-F13 -50°; C11-C16-N17-O18 -172°; C16-N17-O18-H42 -121°", "energy_above_the_lowest_kj_per_mol": 0.0}
{"conformer": "2", "shape": "C1-Si2-C5-Si6 -68°; Si2-C5-Si6-C7 37°; C10-C11-C12-F13 -57°; C11-C16-N17-O18 -87°; C16-N17-O18-H42 118°", "energy_above_the_lowest_kj_per_mol": 4.7}
{"conformer": "3", "shape": "C1-Si2-C5-Si6 71°; Si2-C5-Si6-C7 77°; C10-C11-C12-F13 -57°; C11-C16-N17-O18 -86°; C16-N17-O18-H42 119°", "energy_above_the_lowest_kj_per_mol": 7.0}
{"conformer": "4", "shape": "C1-Si2-C5-Si6 40°; Si2-C5-Si6-C7 52°; C10-C11-C12-F13 -179°; C11-C16-N17-O18 -69°; C16-N17-O18-H42 -123°", "energy_above_the_lowest_kj_per_mol": 11.0}

### C[Si](C)(C)C1([Si](C)(C)C)C[C@H](C(F)(F)F)[C@@H]1NO

{"conformer": "1", "shape": "C1-Si2-C5-Si6 -167°; Si2-C5-Si6-C7 -49°; C10-C11-C12-F13 -53°; C11-C16-N17-O18 -169°; C16-N17-O18-H42 -125°", "energy_above_the_lowest_kj_per_mol": 0.0}
{"conformer": "2", "shape": "C1-Si2-C5-Si6 -50°; Si2-C5-Si6-C7 75°; C10-C11-C12-F13 -166°; C11-C16-N17-O18 179°; C16-N17-O18-H42 130°", "energy_above_the_lowest_kj_per_mol": 6.0}
{"conformer": "3", "shape": "C1-Si2-C5-Si6 -80°; Si2-C5-Si6-C7 174°; C10-C11-C12-F13 60°; C11-C16-N17-O18 81°; C16-N17-O18-H42 -118°", "energy_above_the_lowest_kj_per_mol": 7.2}
{"conformer": "4", "shape": "C1-Si2-C5-Si6 -169°; Si2-C5-Si6-C7 -170°; C10-C11-C12-F13 -52°; C11-C16-N17-O18 82°; C16-N17-O18-H42 -62°", "energy_above_the_lowest_kj_per_mol": 9.7}
{"conformer": "5", "shape": "C1-Si2-C5-Si6 76°; Si2-C5-Si6-C7 75°; C10-C11-C12-F13 -43°; C11-C16-N17-O18 -174°; C16-N17-O18-H42 -53°", "energy_above_the_lowest_kj_per_mol": 16.6}

### O=N[C@H](CF)CCF

{"conformer": "1", "shape": "O1-N2-C3-C4 -129°; N2-C3-C4-F5 67°; N2-C3-C6-C7 -74°; C3-C6-C7-F8 -64°", "energy_above_the_lowest_kj_per_mol": 0.0}
{"conformer": "2", "shape": "O1-N2-C3-C4 -123°; N2-C3-C4-F5 71°; N2-C3-C6-C7 64°; C3-C6-C7-F8 71°", "energy_above_the_lowest_kj_per_mol": 2.5}
{"conformer": "3", "shape": "O1-N2-C3-C4 -126°; N2-C3-C4-F5 67°; N2-C3-C6-C7 -68°; C3-C6-C7-F8 -177°", "energy_above_the_lowest_kj_per_mol": 2.7}
{"conformer": "4", "shape": "O1-N2-C3-C4 -120°; N2-C3-C4-F5 -70°; N2-C3-C6-C7 -72°; C3-C6-C7-F8 -62°", "energy_above_the_lowest_kj_per_mol": 3.5}
{"conformer": "5", "shape": "O1-N2-C3-C4 15°; N2-C3-C4-F5 70°; N2-C3-C6-C7 72°; C3-C6-C7-F8 69°", "energy_above_the_lowest_kj_per_mol": 3.6}

### CCC[Si@](C)(CN)c1cnc([C@](C)(O)O[C@@H](NC)C(N)=O)nn1

{"conformer": "1", "shape": "C1-C2-C3-Si4 179°; C2-C3-Si4-C5 -180°; C3-Si4-C6-N7 177°; Si4-C6-N7-H36 -62°; C3-Si4-C8-C9 141°; hydrogen bond O14-H···N22 1.95 Å", "energy_above_the_lowest_kj_per_mol": 0.0}
{"conformer": "2", "shape": "C1-C2-C3-Si4 71°; C2-C3-Si4-C5 161°; C3-Si4-C6-N7 -73°; Si4-C6-N7-H36 62°; C3-Si4-C8-C9 -10°; hydrogen bond O14-H···N22 1.96 Å", "energy_above_the_lowest_kj_per_mol": 5.0}
{"conformer": "3", "shape": "C1-C2-C3-Si4 75°; C2-C3-Si4-C5 153°; C3-Si4-C6-N7 -82°; Si4-C6-N7-H36 -72°; C3-Si4-C8-C9 11°; hydrogen bond N7-H···O21 2.11 Å; hydrogen bond O14-H···N22 2.09 Å; hydrogen bond N17-H···N10 2.26 Å", "energy_above_the_lowest_kj_per_mol": 8.2}
{"conformer": "4", "shape": "C1-C2-C3-Si4 -64°; C2-C3-Si4-C5 -167°; C3-Si4-C6-N7 170°; Si4-C6-N7-H36 -73°; C3-Si4-C8-C9 -115°; hydrogen bond O14-H···N22 1.95 Å", "energy_above_the_lowest_kj_per_mol": 9.1}
{"conformer": "5", "shape": "C1-C2-C3-Si4 68°; C2-C3-Si4-C5 52°; C3-Si4-C6-N7 -45°; Si4-C6-N7-H36 66°; C3-Si4-C8-C9 -106°; hydrogen bond O14-H···N22 1.98 Å; hydrogen bond N20-H···O14 2.14 Å", "energy_above_the_lowest_kj_per_mol": 13.8}

### CCC[Si@](C)(CN)c1cnc([C@@](C)(O)O[C@H](NC)C(N)=O)nn1

{"conformer": "1", "shape": "C1-C2-C3-Si4 -62°; C2-C3-Si4-C5 82°; C3-Si4-C6-N7 -57°; Si4-C6-N7-H36 50°; C3-Si4-C8-C9 8°; hydrogen bond N7-H···O21 2.15 Å; hydrogen bond O14-H···N10 1.99 Å", "energy_above_the_lowest_kj_per_mol": 0.0}
{"conformer": "2", "shape": "C1-C2-C3-Si4 -63°; C2-C3-Si4-C5 87°; C3-Si4-C6-N7 -58°; Si4-C6-N7-H36 -71°; C3-Si4-C8-C9 -53°; hydrogen bond O14-H···N22 1.95 Å", "energy_above_the_lowest_kj_per_mol": 1.1}
{"conformer": "3", "shape": "C1-C2-C3-Si4 -59°; C2-C3-Si4-C5 -156°; C3-Si4-C6-N7 52°; Si4-C6-N7-H36 -73°; C3-Si4-C8-C9 -58°; hydrogen bond O14-H···N10 2.01 Å", "energy_above_the_lowest_kj_per_mol": 5.2}
{"conformer": "4", "shape": "C1-C2-C3-Si4 63°; C2-C3-Si4-C5 42°; C3-Si4-C6-N7 -179°; Si4-C6-N7-H36 53°; C3-Si4-C8-C9 104°; hydrogen bond O14-H···N22 1.98 Å", "energy_above_the_lowest_kj_per_mol": 6.4}
{"conformer": "5", "shape": "C1-C2-C3-Si4 -174°; C2-C3-Si4-C5 75°; C3-Si4-C6-N7 74°; Si4-C6-N7-H36 173°; C3-Si4-C8-C9 -129°; hydrogen bond O14-H···N22 2.01 Å", "energy_above_the_lowest_kj_per_mol": 13.9}